Conformers, calculated (isolated molecules, atoms numbered as in the SMILES, hydrogens last, from a machine-learned potential, ±0.004 eV)

**CC#CC/N=C(\CC(C)(C)C)OC**

conformer,shape,relative energy (eV)
1,C3-C4-N5-C6 79°; N5-C6-C7-C8 102°; C6-C7-C8-C9 61°; N5-C6-O12-C13 -1°,0.000
2,C3-C4-N5-C6 78°; N5-C6-C7-C8 102°; C6-C7-C8-C9 60°; N5-C6-O12-C13 -1°,0.000
3,C3-C4-N5-C6 75°; N5-C6-C7-C8 -125°; C6-C7-C8-C9 42°; N5-C6-O12-C13 1°,0.013
4,C3-C4-N5-C6 -180°; N5-C6-C7-C8 102°; C6-C7-C8-C9 -179°; N5-C6-O12-C13 -1°,0.056

**O=C(O)[C@@H]1CCC[C@@H]1NCSc1ccccc1**

conformer,shape,relative energy (eV)
1,O1-C2-O3-H18 0°; O1-C2-C4-C5 132°; C7-C8-N9-C10 62°; C8-N9-C10-S11 55°; N9-C10-S11-C12 71°; hydrogen bond N9-H···O1 2.21 Å,0.000
2,O1-C2-O3-H18 3°; O1-C2-C4-C5 33°; C7-C8-N9-C10 170°; C8-N9-C10-S11 -58°; N9-C10-S11-C12 -58°,0.011
3,O1-C2-O3-H18 7°; O1-C2-C4-C5 34°; C7-C8-N9-C10 161°; C8-N9-C10-S11 178°; N9-C10-S11-C12 -70°,0.028
4,O1-C2-O3-H18 174°; O1-C2-C4-C5 -34°; C7-C8-N9-C10 161°; C8-N9-C10-S11 -175°; N9-C10-S11-C12 65°; hydrogen bond O3-H···N9 1.73 Å,0.101
5,O1-C2-O3-H18 0°; O1-C2-C4-C5 95°; C7-C8-N9-C10 63°; C8-N9-C10-S11 67°; N9-C10-S11-C12 77°; hydrogen bond N9-H···O1 2.21 Å,0.128

**O/N=C\c1nn[nH]c1C(F)F**

conformer,shape,relative energy (eV)
1,H12-O1-N2-C3 -178°; N2-C3-C4-N5 -167°; N7-C8-C9-F10 10°,0.000
2,H12-O1-N2-C3 -1°; N2-C3-C4-N5 3°; N7-C8-C9-F10 -13°; hydrogen bond O1-H···N5 1.83 Å,0.138
3,H12-O1-N2-C3 -180°; N2-C3-C4-N5 -147°; N7-C8-C9-F10 96°,0.240
4,H12-O1-N2-C3 180°; N2-C3-C4-N5 12°; N7-C8-C9-F10 -2°,0.247

**CC(=O)COC(=O)[C@@H](O)CN**

conformer,shape,relative energy (eV)
1,C1-C2-C4-O5 175°; C2-C4-O5-C6 -73°; C4-O5-C6-O7 -6°; O5-C6-C8-O9 176°; C6-C8-O9-H18 1°; hydrogen bond O9-H···O7 2.07 Å; hydrogen bond N11-H···O3 2.28 Å,0.000
2,C1-C2-C4-O5 173°; C2-C4-O5-C6 -71°; C4-O5-C6-O7 -8°; O5-C6-C8-O9 169°; C6-C8-O9-H18 15°; hydrogen bond O9-H···O7 2.09 Å,0.084
3,C1-C2-C4-O5 173°; C2-C4-O5-C6 -73°; C4-O5-C6-O7 -8°; O5-C6-C8-O9 156°; C6-C8-O9-H18 26°; hydrogen bond O9-H···O7 2.15 Å; hydrogen bond N11-H···O3 2.29 Å,0.085
4,C1-C2-C4-O5 175°; C2-C4-O5-C6 -72°; C4-O5-C6-O7 -9°; O5-C6-C8-O9 165°; C6-C8-O9-H18 17°; hydrogen bond O9-H···O7 2.11 Å,0.085
5,C1-C2-C4-O5 173°; C2-C4-O5-C6 -72°; C4-O5-C6-O7 -4°; O5-C6-C8-O9 77°; C6-C8-O9-H18 89°; hydrogen bond O9-H···N11 2.08 Å,0.109